**Conformers, calculated (isolated molecules, atoms numbered as in the SMILES, hydrogens last, ±0.4 kJ/mol)**

C[C@@H]1C[C@@H]1/C=C/N(C)C

conformer,shape,relative energy (kJ/mol)
1,C3-C4-C5-C6 25°; C5-C6-N7-C8 -145°,0.0
2,C3-C4-C5-C6 149°; C5-C6-N7-C8 -142°,0.4
3,C3-C4-C5-C6 -137°; C5-C6-N7-C8 8°,6.0

C[C@@H]1C[C@H]1/C=C/N(C)C

conformer,shape,relative energy (kJ/mol)
1,C3-C4-C5-C6 -143°; C5-C6-N7-C8 8°,0.0
2,C3-C4-C5-C6 107°; C5-C6-N7-C8 8°,2.3